# Interaction energies (computed, isolated molecules, molecules kept rigid in the shapes that they have in contact, zero with the same shapes far apart, ±0.1 kcal/mol)

## C=CCOC=O and C1CO1, C···O

distance (Å)  energy (kcal/mol)
2.84          -1.4
3.04          -3.7
3.24          -4.2
3.44          -4.0
3.64          -3.4
3.94          -2.5
4.24          -1.8
4.74          -1.1
5.24          -0.6
6.24          -0.2
7.24          -0.1
9.24          0.0

## C=CC(O)C=C and C=C, H···C

distance (Å)  energy (kcal/mol)
2.05          -1.6
2.25          -3.0
2.45          -3.4
2.65          -3.2
2.85          -2.8
3.15          -2.1
3.45          -1.6
3.95          -0.9
4.45          -0.5
5.45          -0.2
6.45          -0.1
8.45          0.0